# Bond dissociation enthalpies (calculated, isolated molecules, 298.15 K, from a machine-learned potential, ±2 kJ/mol)

## COC(CCC#N)(OC)c1ccc(C)cc1

| bond | radicals formed | bond dissociation enthalpy (kJ/mol) |
| --- | --- | --- |
| C-O | C[O] (methoxy radical) + CO[C](CCC#N)c1ccc(C)cc1 | 341.1 |
| C-C | CO[C](OC)c1ccc(C)cc1 + [CH2]CC#N | 343.1 |
| C-O | [CH3] (methyl radical) + COC([O])(CCC#N)c1ccc(C)cc1 | 353.7 |
| C-C | [CH2]C(OC)(OC)c1ccc(C)cc1 + [CH2]C#N | 357.5 |
| C-H | [CH2]c1ccc(C(CCC#N)(OC)OC)cc1 + [H] (hydrogen atom) | 374.8 |
| C-H | COC(C[CH]C#N)(OC)c1ccc(C)cc1 + [H] (hydrogen atom) | 388.7 |
| C-H | [CH2]OC(CCC#N)(OC)c1ccc(C)cc1 + [H] (hydrogen atom) | 408.1 |
| C-H | COC([CH]CC#N)(OC)c1ccc(C)cc1 + [H] (hydrogen atom) | 422.4 |
| C-C | CO[C](CCC#N)OC + Cc1cc[c]cc1 | 423.5 |
| C-C | COC(CCC#N)(OC)c1cc[c]cc1 + [CH3] (methyl radical) | 433.9 |
| C-H | COC(CCC#N)(OC)c1c[c]c(C)cc1 + [H] (hydrogen atom) | 471.0 |
| C-H | COC(CCC#N)(OC)c1[c]cc(C)cc1 + [H] (hydrogen atom) | 474.0 |
| C-C | [CH2]CC(OC)(OC)c1ccc(C)cc1 + [C]#N | 508.5 |

## CSC=CN(C)CC(C)(C)C

| bond | radicals formed | bond dissociation enthalpy (kJ/mol) |
| --- | --- | --- |
| C-S | [CH3] (methyl radical) + CN(C=C[S])CC(C)(C)C | 239.6 |
| C-N | CSC=C[N]CC(C)(C)C + [CH3] (methyl radical) | 259.2 |
| C-N | C[N]C=CSC + [CH2]C(C)(C)C | 270.7 |
| C-C | [CH2]N(C)C=CSC + C[C](C)C (tert-butyl radical) | 324.2 |
| C-C | CSC=CN(C)C[C](C)C + [CH3] (methyl radical) | 363.1 |
| C-S | C[S] + [CH]=CN(C)CC(C)(C)C | 363.4 |
| C-H | [CH2]N(C=CSC)CC(C)(C)C + [H] (hydrogen atom) | 377.9 |
| C-H | [CH2]SC=CN(C)CC(C)(C)C + [H] (hydrogen atom) | 391.2 |
| C-H | CSC=CN(C)[CH]C(C)(C)C + [H] (hydrogen atom) | 394.8 |
| C-N | [CH]=CSC + C[N]CC(C)(C)C | 397.0 |
| C-H | [CH2]C(C)(C)CN(C)C=CSC + [H] (hydrogen atom) | 425.9 |
| C-H | CS[C]=CN(C)CC(C)(C)C + [H] (hydrogen atom) | 428.8 |
| C-H | CSC=[C]N(C)CC(C)(C)C + [H] (hydrogen atom) | 434.3 |

## CC(=O)Nc1ccc(C(C)(C)C)[nH]1

| bond | radicals formed | bond dissociation enthalpy (kJ/mol) |
| --- | --- | --- |
| C-C | C[C](C)c1ccc(NC(C)=O)[nH]1 + [CH3] (methyl radical) | 309.9 |
| C-N | C[C]=O (acetyl radical) + CC(C)(C)c1ccc([NH])[nH]1 | 310.5 |
| N-H | CC(=O)[N]c1ccc(C(C)(C)C)[nH]1 + [H] (hydrogen atom) | 337.5 |
| N-H | CC(=O)NC1=CC=C(C(C)(C)C)[N]1 + [H] (hydrogen atom) | 347.6 |
| C-C | [CH3] (methyl radical) + CC(C)(C)c1ccc(N[C]=O)[nH]1 | 377.7 |
| C-H | [CH2]C(=O)Nc1ccc(C(C)(C)C)[nH]1 + [H] (hydrogen atom) | 405.6 |
| C-H | [CH2]C(C)(C)c1ccc(NC(C)=O)[nH]1 + [H] (hydrogen atom) | 427.9 |
| C-C | CC(=O)Nc1cc[c][nH]1 + C[C](C)C (tert-butyl radical) | 452.8 |
| C-H | CC(=O)Nc1c[c]c(C(C)(C)C)[nH]1 + [H] (hydrogen atom) | 498.3 |
| C-N | CC([NH])=O + CC(C)(C)c1cc[c][nH]1 | 498.3 |
| C-H | CC(=O)Nc1[c]cc(C(C)(C)C)[nH]1 + [H] (hydrogen atom) | 501.1 |